## Tautomeric equilibria (calculated, gas phase, 298.15 K, ±0.02 eV)

tautomer A: tautomer B | ΔH (A to B) (eV) | ΔG (A to B) (eV) | B at equilibrium (%)
O=[N+]([O-])C=CS: O=[N+]([O-])CC=S | 0.196 | 0.159 | <1
[O-][N+](O)=C=CS: O=[N+]([O-])CC=S | -1.674 | -1.655 | >99
[O-][N+](O)=CC=S: O=[N+]([O-])CC=S | -0.127 | -0.156 | >99
OC=C1CCC1CO: O=CC1CCC1CO | -0.290 | -0.283 | >99
OC1=CC(c2ccc(Cl)cc2)N1: O=C1CC(c2ccc(Cl)cc2)N1 | -1.366 | -1.369 | >99
OC1=NC(c2ccc(Cl)cc2)C1: O=C1CC(c2ccc(Cl)cc2)N1 | -0.664 | -0.672 | >99
CCC1C=C(O)N(OC)CC1: CCC1CCN(OC)C(=O)C1 | -0.800 | -0.815 | >99
CCCN=C(O)c1ccccc1: CCCNC(=O)c1ccccc1 | -0.583 | -0.591 | >99
C=COC(C=CC(=N)O)CO: C=COC(C=CC(N)=O)CO | -0.478 | -0.520 | >99